# Conformers (calculated, gas phase, atoms numbered as in the SMILES, hydrogens last, ±0.1 kcal/mol)

## NC(=O)c1nc2ccc(C(=O)O)cc2[nH]1

| conformer | shape | relative energy (kcal/mol) |
| --- | --- | --- |
| 1 | H16-N1-C2-O3 -180°; N1-C2-C4-N5 0°; C8-C9-C10-O11 180°; C9-C10-O12-H20 180° | 0.00 |
| 2 | H16-N1-C2-O3 1°; N1-C2-C4-N5 1°; C8-C9-C10-O11 0°; C9-C10-O12-H20 -180° | 0.03 |
| 3 | H16-N1-C2-O3 0°; N1-C2-C4-N5 -1°; C8-C9-C10-O11 160°; C9-C10-O12-H20 -7° | 6.02 |
| 4 | H16-N1-C2-O3 0°; N1-C2-C4-N5 0°; C8-C9-C10-O11 23°; C9-C10-O12-H20 10° | 6.75 |

## NC(=O)c1nc2ccc(C3CC3)cc2[nH]1

| conformer | shape | relative energy (kcal/mol) |
| --- | --- | --- |
| 1 | H16-N1-C2-O3 180°; N1-C2-C4-N5 0°; C8-C9-C10-C11 35° | 0.00 |
| 2 | H16-N1-C2-O3 0°; N1-C2-C4-N5 0°; C8-C9-C10-C11 -145° | 0.21 |
| 3 | H16-N1-C2-O3 -180°; N1-C2-C4-N5 0°; C8-C9-C10-C11 -71° | 0.74 |